Reaction thermochemistry, calculated (isolated molecules, 298.15 K, machine-learned potential, ±4 kJ/mol)

| reaction | type | ΔH (kJ/mol) |
| --- | --- | --- |
| FC(F)(F)OC1NCCC1CC1CCCc2sncc21 + ClCl -> FC(F)(F)OC1NCCC1CC1CCCc2snc(Cl)c21 + Cl | chlorination of the aromatic ring | -129 |
| CC(C)(C)c1ccc2ccc(C(=O)O)cc2n1 + C -> Cc1ccc2ccc(C(C)(C)C)nc2c1 + O=CO | exchange of groups with methane | 40 |
| C#Cc1ccc(B(O)O)o1 + [H][H] -> C=Cc1ccc(B(O)O)o1 | hydrogenation of the C#C bond to C=C | -185 |